Bond dissociation enthalpies of C#Cc1nc2ccc(NC(C)=O)cc2[nH]1 (computed, gas phase, 298.15 K, from a machine-learned potential, ±3 kJ/mol):

| bond | radicals formed | bond dissociation enthalpy (kJ/mol) |
| --- | --- | --- |
| C-C | [C]#C + CC(=O)Nc1ccc2n[c][nH]c2c1 | 594.2 |
| C-H | [C]#Cc1nc2ccc(NC(C)=O)cc2[nH]1 + hydrogen atom, [H] | 534.3 |
| C-H | C#Cc1nc2[c]cc(NC(C)=O)cc2[nH]1 + hydrogen atom, [H] | 480.5 |
| C-H | C#Cc1nc2ccc(NC(C)=O)[c]c2[nH]1 + hydrogen atom, [H] | 477.7 |
| C-H | C#Cc1nc2c[c]c(NC(C)=O)cc2[nH]1 + hydrogen atom, [H] | 474.1 |
| C-N | C#Cc1nc2cc[c]cc2[nH]1 + CC([NH])=O | 463.1 |
| C-H | C#Cc1nc2ccc(NC([CH2])=O)cc2[nH]1 + hydrogen atom, [H] | 408.9 |
| N-H | C#CC1=Nc2ccc(NC(C)=O)cc2[N]1 + hydrogen atom, [H] | 403.6 |
| N-H | C#Cc1nc2ccc([N]C(C)=O)cc2[nH]1 + hydrogen atom, [H] | 396.1 |
| C-C | C#Cc1nc2ccc(N[C]=O)cc2[nH]1 + methyl radical, [CH3] | 368.7 |
| C-N | C#Cc1nc2ccc([NH])cc2[nH]1 + acetyl radical, C[C]=O | 342.8 |